Calculated forces (eV/Å, ±0.009) and positions (Å), a distorted molecule. Atoms in the order of the SMILES, hydrogens last

**CC(=O)OCC(=O)[C@H](O)CCl**

Energy above the relaxed shape: 0.26 eV

| atom | Fx (eV/Å) | Fy (eV/Å) | Fz (eV/Å) | x (Å) | y (Å) | z (Å) |
| --- | --- | --- | --- | --- | --- | --- |
| C1 | 0.45 | 1.16 | -0.01 | -3.47 | 0.64 | 0.13 |
| C2 | -1.99 | -0.24 | 1.41 | -1.99 | 0.64 | -0.14 |
| O3 | 1.20 | -0.70 | -2.13 | -1.49 | 0.17 | -1.10 |
| O4 | -0.48 | 0.68 | 0.50 | -1.29 | 1.13 | 0.88 |
| C5 | 0.90 | 0.97 | 0.67 | 0.09 | 1.05 | 0.71 |
| C6 | 1.46 | -0.03 | -1.58 | 0.56 | -0.35 | 0.86 |
| O7 | -1.17 | -1.20 | 0.93 | -0.13 | -1.23 | 1.24 |
| C8 | 0.12 | 1.68 | -1.86 | 1.94 | -0.70 | 0.30 |
| O9 | 0.78 | -0.32 | -0.30 | 2.69 | 0.52 | 0.19 |
| C10 | 0.03 | 0.03 | 0.92 | 1.75 | -1.32 | -1.12 |
| Cl11 | -0.42 | 0.14 | 0.27 | 3.35 | -1.68 | -1.86 |
| H12 | -0.03 | -0.16 | -0.07 | -3.77 | 1.61 | 0.53 |
| H13 | -0.08 | -0.48 | 0.35 | -3.68 | -0.09 | 0.89 |
| H14 | 0.03 | -0.12 | -0.14 | -4.03 | 0.43 | -0.77 |
| H15 | -0.14 | -0.10 | -0.03 | 0.55 | 1.66 | 1.49 |
| H16 | -0.07 | -0.20 | -0.26 | 0.43 | 1.50 | -0.22 |
| H17 | 0.54 | -0.82 | 0.75 | 2.41 | -1.40 | 0.93 |
| H18 | -1.17 | -0.06 | 0.72 | 3.51 | 0.36 | -0.35 |
| H19 | 0.09 | -0.22 | 0.24 | 1.22 | -0.64 | -1.80 |
| H20 | -0.05 | -0.01 | -0.39 | 1.22 | -2.26 | -0.97 |